Bond dissociation enthalpies of CC(=O)c1ccc(C(=O)O)nn1, calculated (gas phase, 298.15 K, ±2 kJ/mol)

{"bond": "C-C", "radicals_formed": "methyl radical, [CH3] + O=[C]c1ccc(C(=O)O)nn1", "bond_dissociation_enthalpy_kj_per_mol": 378.2}
{"bond": "C-C", "radicals_formed": "acetyl radical, C[C]=O + O=C(O)c1cc[c]nn1", "bond_dissociation_enthalpy_kj_per_mol": 399.3}
{"bond": "C-C", "radicals_formed": "CC(=O)c1cc[c]nn1 + O=[C]O", "bond_dissociation_enthalpy_kj_per_mol": 429.5}
{"bond": "C-O", "radicals_formed": "CC(=O)c1ccc([C]=O)nn1 + hydroxyl radical, [OH]", "bond_dissociation_enthalpy_kj_per_mol": 473.3}
{"bond": "C-H", "radicals_formed": "[CH2]C(=O)c1ccc(C(=O)O)nn1 + hydrogen atom, [H]", "bond_dissociation_enthalpy_kj_per_mol": 399.5}
{"bond": "C-H", "radicals_formed": "CC(=O)c1[c]cc(C(=O)O)nn1 + hydrogen atom, [H]", "bond_dissociation_enthalpy_kj_per_mol": 480.6}
{"bond": "C-H", "radicals_formed": "CC(=O)c1c[c]c(C(=O)O)nn1 + hydrogen atom, [H]", "bond_dissociation_enthalpy_kj_per_mol": 480.6}
{"bond": "O-H", "radicals_formed": "CC(=O)c1ccc(C([O])=O)nn1 + hydrogen atom, [H]", "bond_dissociation_enthalpy_kj_per_mol": 475.9}